Reaction thermochemistry, computed (gas phase, 298.15 K, ±3 to 6 kJ/mol)

reaction: type, heat of reaction (kJ/mol), ΔG (kJ/mol)
- NNc1nccc2c(NC(=O)Nc3nncc4[nH]cnc34)[nH]cc12 + O[N+](=O)[O-] -> NNc1nccc2c(NC(=O)Nc3nncc4[nH]c([N+](=O)[O-])nc34)[nH]cc12 + O: nitration of the aromatic ring with nitric acid, -108.1, -100.8
- C#CCNC(=O)c1cccc([N+](=O)[O-])c1 + ClCl -> C#CC(Cl)NC(=O)c1cccc([N+](=O)[O-])c1 + Cl: chlorination of a saturated carbon, -113.6, -108.9
- OCCC=Cc1cccc(B(O)O)c1 + O[N+](=O)[O-] -> O=[N+]([O-])c1ccc(C=CCCO)cc1B(O)O + O: nitration of the aromatic ring with nitric acid, -122.2, -116.2
- CCC(=C=O)CCCO + ClCl -> O=C=C(CCCl)CCCO + Cl: chlorination of a saturated carbon, -123.2, -117.8
- COC(=O)CN(C=O)CCCl + O -> COC(=O)CNCCCl + O=CO: hydrolysis of the C(=O)-N bond, 30.5, 24.8
- O=C1CCC(C2CC2)CC1 + NO -> ON=C1CCC(C2CC2)CC1 + O: oxime formation, -46.8, -39.4
- COC(=O)c1cc(NC(C)=O)nc(Cl)n1 + ClCl -> COC(=O)c1nc(Cl)nc(NC(C)=O)c1Cl + Cl: chlorination of the aromatic ring, -88.3, -83.0
- O=C(Cc1ccccc1)C(O)Cc1ccccc1 + O -> OC(Cc1ccccc1)C(O)(O)Cc1ccccc1: hydration of the carbonyl group, -27.4, 23.4